Calculated proton affinities (isolated molecules, 298.15 K, machine-learned potential, ±2 kJ/mol):

**CSC1CCC(C(=O)O)CC1**

ion formed: atom; proton affinity (kJ/mol)
C[SH+]C1CCC(C(=O)O)CC1: S; 864.0

**COC1CCC(C(F)(F)F)C1**

C[OH+]C1CCC(C(F)(F)F)C1: O; 826.5

**CC(=O)NC12CCCCC1CCN(C)CC2**

CC(=O)NC12CCCCC1CC[NH+](C)CC2: N; 1035.2
CC(=[OH+])NC12CCCCC1CCN(C)CC2: O; 942.1

**C=CC(=C)COC**

C=CC(=C)C[OH+]C: O; 825.3